Electron affinities of radicals (calculated, gas phase, 298.15 K, from a machine-learned potential, ±0.03 eV)

radical,anion,electron affinity (eV)
C(=NOCSC12CCCCNC1CCOCC2)C1=CN=N[N]1,C(=NOCSC12CCCCNC1CCOCC2)c1cnn[n-]1,3.760
C(=Nc1cc2c(c3c1=N[N]C=3)CCC2)C1CC1,C(=Nc1cc2c(c3c[n-]nc13)CCC2)C1CC1,2.793
C(=Nc1ccno1)C1CCCC[N]1,C(=Nc1ccno1)C1CCCC[N-]1,1.370
C1=N[N]C=C1N=Cc1ccccn1,C(=Nc1cn[n-]c1)c1ccccn1,3.091